Bond lengths and angles of CCc1cc(SC)c(NC)cc1C#N, calculated (isolated molecules, atoms numbered as in the SMILES, hydrogens last)

bond: length (Å)
- C1-C2: 1.528
- C2-C3: 1.503
- C3:C4: 1.393
- C4:C5: 1.389
- C5-S6: 1.767
- S6-C7: 1.811
- C5:C8: 1.414
- C8-N9: 1.377
- N9-C10: 1.446
- C8:C11: 1.395
- C11:C12: 1.396
- C12-C13: 1.436
- C13#N14: 1.159
- C12:C3: 1.398

angle: value (degrees)
- C1-C2-C3: 112.1
- C2-C3-C4: 121.4
- C2-C3-C12: 122.0
- C4-C3-C12: 116.6
- C3-C4-C5: 122.4
- C4-C5-S6: 119.6
- C4-C5-C8: 120.3
- S6-C5-C8: 120.1
- C5-S6-C7: 99.6
- C5-C8-N9: 120.1
- C5-C8-C11: 117.9
- N9-C8-C11: 122.0
- C8-N9-C10: 120.2
- C8-C11-C12: 120.5